**Geometry (computed, isolated molecules, Å, at the energy minimum)**

**C=C[C@@H]1N[C@@H](C(C)=O)[C@@H](F)[C@@]2(Br)C[C@H](Br)CO[C@H]12, C12H16Br2FNO2**

Rotational constants (GHz): 0.527, 0.180, 0.174

34
C=C[C@@H]1N[C@@H](C(C)=O)[C@@H](F)[C@@]2(Br)C[C@H](Br)CO[C@H]12
C 1.110 0.692 0.727
H -2.432 2.634 2.517
H -0.535 -0.132 1.761
H -1.192 -1.551 -1.570
H -3.361 -0.209 -0.538
N 1.580 -0.595 0.209
F -0.810 -2.136 0.319
C -0.658 -1.182 -0.697
C 2.615 1.816 -0.931
H -2.705 -0.904 0.942
H 3.065 -2.815 -0.292
H 3.158 -3.455 -1.952
H 2.925 2.696 -1.475
C 2.866 -2.605 -1.343
C -0.400 0.636 0.983
C 1.402 -2.336 -1.545
Br -1.205 1.350 -1.717
C 1.568 1.856 -0.110
H 1.563 0.819 1.714
C -3.198 1.146 1.149
H 0.968 -0.292 -1.743
H -4.053 0.812 1.732
O -0.880 1.862 1.479
C -2.136 1.675 2.101
C -1.250 0.132 -0.183
H 1.493 -1.290 0.942
C 0.835 -1.044 -0.960
O 0.688 -3.073 -2.187
Br -3.947 2.608 0.088
H -2.027 0.950 2.919
H 3.180 0.904 -1.070
H 1.014 2.775 0.031
C -2.691 -0.019 0.298
H 3.450 -1.722 -1.598

**C=C[C@@H]1N[C@@H](C(C)=O)[C@@H](F)[C@]2(Br)C[C@@H](Br)CO[C@@H]12, C12H16Br2FNO2**

Rotational constants (GHz): 0.427, 0.223, 0.182

34
C=C[C@@H]1N[C@@H](C(C)=O)[C@@H](F)[C@]2(Br)C[C@@H](Br)CO[C@@H]12
C 0.600 -0.390 -1.306
C 1.545 1.857 2.276
C -0.154 0.446 0.963
C -1.566 0.486 0.401
C 1.508 -0.138 -2.467
C 2.396 1.793 1.017
Br 2.308 0.728 3.676
Br 0.141 -1.300 1.795
H -2.731 -2.111 1.550
H 2.974 -0.845 -3.804
C 0.813 0.639 -0.208
H 3.454 1.785 1.264
H 0.791 -1.390 -0.908
N -0.790 -0.211 -1.760
F -2.499 0.310 1.406
C 0.075 1.552 1.993
H 0.573 1.624 -0.643
H 2.178 2.690 0.419
H -0.469 1.347 2.912
C 2.339 -1.054 -2.955
H -3.158 -3.479 0.488
H -1.720 1.492 0.001
H 1.439 0.844 -2.924
H -3.970 -1.898 0.330
C -3.028 -2.403 0.546
C -1.803 -0.486 -0.756
H -0.937 -0.840 -2.540
O 2.144 0.644 0.238
O -1.382 -2.792 -1.127
H -2.772 -0.196 -1.180
H 2.407 -2.037 -2.509
C -1.981 -1.987 -0.449
H -0.349 2.466 1.559
H 1.623 2.854 2.702

**CS(=O)(=O)c1ccc(N)cc1N, C7H10N2O2S**

Rotational constants (GHz): 1.757, 0.566, 0.474

22
CS(=O)(=O)c1ccc(N)cc1N
H -2.743 0.632 -0.881
C 0.488 0.195 -0.432
C -0.345 0.440 2.217
O 2.499 0.114 -2.060
C 0.665 -1.679 -2.458
H 0.955 -1.828 -3.496
C 1.419 0.189 0.607
N -0.765 0.510 3.535
H 1.749 0.305 2.720
H 1.226 -2.338 -1.801
H -1.666 0.930 3.683
N -1.837 0.292 -1.154
H -2.330 0.551 1.413
O 0.291 0.830 -2.943
H -1.522 0.651 -2.045
H -0.074 0.839 4.187
H 2.466 0.098 0.354
C -0.885 0.331 -0.152
H -0.407 -1.814 -2.334
C 1.020 0.311 1.921
C -1.276 0.448 1.183
S 1.071 -0.006 -2.065

**C=C[C@@H](OC(C)=O)S/C=C/c1ccc(Cl)cc1, C13H13ClO2S**

Rotational constants (GHz): 0.945, 0.145, 0.133

30
C=C[C@@H](OC(C)=O)S/C=C/c1ccc(Cl)cc1
H 1.326 0.804 -1.648
C -1.629 -1.455 -0.822
C 1.387 1.956 0.173
O -1.654 -2.046 0.396
Cl 2.647 5.374 -2.501
H 0.608 1.182 2.052
C 0.986 -0.426 0.772
H -2.925 0.157 -0.388
C -2.899 -0.699 -1.060
H -2.906 -3.768 1.534
H -2.928 -0.359 -2.089
S 0.505 -1.654 1.924
H 2.038 2.668 -3.093
C 1.538 1.768 -1.206
C -0.812 -3.965 1.549
C 1.623 3.228 0.699
C 2.169 4.065 -1.474
H 1.500 3.394 1.761
C 0.961 0.879 1.072
H -3.759 -1.325 -0.837
C -2.051 -4.356 1.832
H -2.226 -5.277 2.368
O -0.703 -1.526 -1.588
H 1.332 -0.787 -0.188
C 2.018 4.284 -0.113
H 0.042 -4.554 1.859
C 1.929 2.813 -2.029
C -0.465 -2.713 0.812
H 2.203 5.264 0.300
H 0.143 -2.924 -0.066